Computed forces (kJ/mol/Å, ±0.9) and positions (Å), a distorted molecule. Atoms in the order of the SMILES, hydrogens last

**C=CCCSSCCC#N**

Energy above the relaxed shape: 23.1 kJ/mol

21
forces, positions
C -52.6 9.7 217.3 0.193 -1.989 -0.617
C 39.5 8.6 -136.6 -0.273 -1.818 0.646
C -21.2 -18.7 60.8 -1.461 -0.979 0.976
C -43.0 84.2 54.5 -1.200 -0.051 2.144
S -29.7 -19.1 -18.5 0.198 1.121 1.976
S 24.3 -2.2 -21.2 -0.476 2.392 0.538
C -108.9 -53.1 59.2 0.107 1.629 -1.033
C -100.3 -193.7 -157.3 1.588 1.352 -1.022
C 7.1 -68.9 -89.8 1.956 0.670 -2.291
N -21.2 79.9 131.1 2.160 0.098 -3.292
H -12.6 12.2 -54.1 -0.287 -1.519 -1.443
H 51.8 -33.8 -48.6 1.047 -2.607 -0.739
H -17.5 8.7 -24.0 0.246 -2.291 1.485
H 16.3 7.1 -56.6 -1.851 -0.392 0.160
H 2.1 3.9 12.3 -2.288 -1.640 1.261
H 11.9 -19.5 21.5 -0.941 -0.610 3.036
H 44.6 -47.5 -30.1 -2.082 0.572 2.410
H 66.5 62.8 -1.7 -0.501 0.708 -1.188
H -5.4 24.2 -23.8 -0.169 2.344 -1.793
H 30.9 -40.2 67.9 1.809 0.681 -0.225
H 116.9 195.4 37.8 2.147 2.212 -0.956